Reaction energies (calculated, gas phase, 298.15 K, ±2 kJ/mol)

reaction: type; ΔH (kJ/mol)
CC(=O)C(CO)CO + methylamine, CN = CN=C(C)C(CO)CO + water, O: imine formation with methylamine; -7
CC(=O)C(CO)CO + chlorine, ClCl = CC(=O)C(CO)C(O)Cl + hydrogen chloride, Cl: chlorination of a saturated carbon; -135
C#CC(O)C=CF + hydrogen chloride, Cl = C#CC(O)C(Cl)CF: addition of hydrogen chloride to the C=C bond; -64
C#CC(O)C=CF + methane, C = hydroxymethylacetylene, C#CCO + CC=CF: exchange of groups with methane; 16
N#CC(N)C(=O)OCO = N#CC(N)C(=O)OC=O + hydrogen, [H][H]: loss of hydrogen from the alcohol; 68
N#CC(N)C(=O)OCO + methane, C = acetonitrile, CC#N + NCC(=O)OCO: exchange of groups with methane; -16
C#CCC(N)CCl + methane, C = C#CCC(C)N + chloromethane, CCl: exchange of groups with methane; 18
C#CCC(N)CCl + water, O = C#CCC(N)CO + hydrogen chloride, Cl: exchange of chlorine for hydroxyl; 19
OCCc1nn[nH]n1 + chlorine, ClCl = OCC(Cl)c1nn[nH]n1 + hydrogen chloride, Cl: chlorination of a saturated carbon; -111
NCc1ccsn1 + nitric acid, O[N+](=O)[O-] = NCc1cc([N+](=O)[O-])sn1 + water, O: nitration of the aromatic ring with nitric acid; -98
CS(=O)(=O)CC=CCl + methane, C = vinyl chloride, C=CCl + CCS(C)(=O)=O: exchange of groups with methane; 22
CS(=O)(=O)CC=CCl + hydrogen, [H][H] = CS(=O)(=O)CCCCl: hydrogenation of the C=C bond; -122
O=[N+]([O-])C1CC1(F)F + hydrogen, [H][H] = CC(F)(F)C[N+](=O)[O-]: opening of the three-membered ring with hydrogen; -209
O=[N+]([O-])C1CC1(F)F + hydrogen, [H][H] = O=[N+]([O-])CCC(F)F: opening of the three-membered ring with hydrogen; -196
CSC=CCOO + hydrogen bromide, Br = CSC(Br)CCOO: addition of hydrogen bromide to the C=C bond; -65
CSC=CCOO + hydrogen, [H][H] = CSCCCOO: hydrogenation of the C=C bond; -114
C=CCC(O)OC + water, O = COC(O)CCCO: addition of water to the C=C bond; -37
C=CCC(O)OC + chlorine, ClCl = C=CCC(O)(Cl)OC + hydrogen chloride, Cl: chlorination of a saturated carbon; -138